Computed reaction enthalpies from bond strengths (gas phase, 298.15 K, bond dissociation enthalpies in kJ/mol, from a machine-learned potential, ±2 kJ/mol):

CS(=O)(=O)n1ccc(=O)cc1 + CCl -> C + CS(=O)(=O)n1ccc(=O)c(Cl)c1; broken H-C in CS(=O)(=O)n1ccc(=O)cc1 485.4, C-Cl in CCl 349.7; formed H-C in C 438.0, C-Cl in CS(=O)(=O)n1ccc(=O)c(Cl)c1 406.5; ΔH 835.1 - 844.5 = -9.4 kJ/mol